Reaction thermochemistry, calculated (gas phase, 298.15 K, ±3 kJ/mol)

{"reaction": "C=CCOC(=O)CC#CC + hydrogen, [H][H] -> C=CCOC(=O)CC=CC", "type": "hydrogenation of the C#C bond to C=C", "reaction_enthalpy_kj_per_mol": -168.6, "gibbs_energy_of_reaction_kj_per_mol": -130.2, "log10_k": 22.8}